Conformers (calculated, gas phase, atoms numbered as in the SMILES, hydrogens last, machine-learned potential, ±0.1 kcal/mol):

C=C[C@H](OC(=O)CNC(C)=O)c1ccc(Cl)cc1:

conformer: shape | relative energy (kcal/mol)
1: C1-C2-C3-O4 -116°; C2-C3-O4-C5 88°; C3-O4-C5-O6 4°; O4-C5-C7-N8 -174°; C5-C7-N8-C9 -174° | 0.00
2: C1-C2-C3-O4 0°; C2-C3-O4-C5 156°; C3-O4-C5-O6 -3°; O4-C5-C7-N8 176°; C5-C7-N8-C9 -100° | 0.03
3: C1-C2-C3-O4 1°; C2-C3-O4-C5 95°; C3-O4-C5-O6 1°; O4-C5-C7-N8 -179°; C5-C7-N8-C9 174° | 0.19
4: C1-C2-C3-O4 0°; C2-C3-O4-C5 154°; C3-O4-C5-O6 -3°; O4-C5-C7-N8 -175°; C5-C7-N8-C9 85° | 0.35
5: C1-C2-C3-O4 -113°; C2-C3-O4-C5 86°; C3-O4-C5-O6 4°; O4-C5-C7-N8 176°; C5-C7-N8-C9 -83° | 1.02

CCOC[C@H](CO)[C@H]1CCC[C@](OCC)(N(C)c2ccns2)CC1:

1: C1-C2-O3-C4 177°; C2-O3-C4-C5 -86°; O3-C4-C5-C6 -66°; C4-C5-C6-O7 -67°; C5-C6-O7-H35 169° | 0.00
2: C1-C2-O3-C4 -179°; C2-O3-C4-C5 178°; O3-C4-C5-C6 70°; C4-C5-C6-O7 179°; C5-C6-O7-H35 -65° | 2.49
3: C1-C2-O3-C4 -81°; C2-O3-C4-C5 170°; O3-C4-C5-C6 50°; C4-C5-C6-O7 42°; C5-C6-O7-H35 -74° | 3.96
4: C1-C2-O3-C4 -180°; C2-O3-C4-C5 -76°; O3-C4-C5-C6 -37°; C4-C5-C6-O7 -50°; C5-C6-O7-H35 74°; hydrogen bond O7-H···O3 2.29 Å | 4.29
5: C1-C2-O3-C4 83°; C2-O3-C4-C5 -170°; O3-C4-C5-C6 -165°; C4-C5-C6-O7 -177°; C5-C6-O7-H35 -69° | 4.54

CCOC[C@H](CO)[C@H]1CCC[C@@](OCC)(N(C)c2ccns2)CC1:

1: C1-C2-O3-C4 71°; C2-O3-C4-C5 174°; O3-C4-C5-C6 -61°; C4-C5-C6-O7 -66°; C5-C6-O7-H35 84° | 0.00
2: C1-C2-O3-C4 177°; C2-O3-C4-C5 -176°; O3-C4-C5-C6 -176°; C4-C5-C6-O7 -68°; C5-C6-O7-H35 79° | 0.75
3: C1-C2-O3-C4 83°; C2-O3-C4-C5 82°; O3-C4-C5-C6 -179°; C4-C5-C6-O7 -67°; C5-C6-O7-H35 81° | 2.16
4: C1-C2-O3-C4 -177°; C2-O3-C4-C5 -179°; O3-C4-C5-C6 66°; C4-C5-C6-O7 155°; C5-C6-O7-H35 -67° | 3.03
5: C1-C2-O3-C4 179°; C2-O3-C4-C5 178°; O3-C4-C5-C6 -55°; C4-C5-C6-O7 77°; C5-C6-O7-H35 -51°; hydrogen bond O7-H···O3 1.98 Å | 3.72

CCOC[C@H](CO)[C@@H]1CCC[C@](OCC)(N(C)c2ccns2)CC1:

1: C1-C2-O3-C4 -73°; C2-O3-C4-C5 -165°; O3-C4-C5-C6 63°; C4-C5-C6-O7 64°; C5-C6-O7-H35 67° | 0.00
2: C1-C2-O3-C4 -178°; C2-O3-C4-C5 -75°; O3-C4-C5-C6 -39°; C4-C5-C6-O7 -49°; C5-C6-O7-H35 75°; hydrogen bond O7-H···O3 2.27 Å | 1.25
3: C1-C2-O3-C4 74°; C2-O3-C4-C5 175°; O3-C4-C5-C6 -64°; C4-C5-C6-O7 177°; C5-C6-O7-H35 72° | 1.27
4: C1-C2-O3-C4 178°; C2-O3-C4-C5 176°; O3-C4-C5-C6 50°; C4-C5-C6-O7 -73°; C5-C6-O7-H35 54°; hydrogen bond O7-H···O3 1.98 Å | 2.21
5: C1-C2-O3-C4 179°; C2-O3-C4-C5 -178°; O3-C4-C5-C6 66°; C4-C5-C6-O7 139°; C5-C6-O7-H35 -180° | 3.90

C#C[C@H]1C[C@H](S)C(=O)O1:

1: C4-C5-S6-H15 -162° | 0.00
2: C4-C5-S6-H15 -155° | 0.19
3: C4-C5-S6-H15 64° | 1.62
4: C4-C5-S6-H15 -67° | 1.92
5: C4-C5-S6-H15 60° | 1.95

C#C/C=C/N(C)CC(C)(C)C:

1: C3-C4-N5-C6 3°; C4-N5-C7-C8 88°; N5-C7-C8-C9 179° | 0.00
2: C3-C4-N5-C6 163°; C4-N5-C7-C8 -106°; N5-C7-C8-C9 -59° | 1.13